**Computed interaction energies of c1ccncc1 (pyridine) and O=c1cc[nH]c(=O)[nH]1 (uracil), C···C (isolated molecules, molecules kept rigid in the shapes that they have in contact, zero with the same shapes far apart, machine-learned potential, ±0.4 kJ/mol)**

| distance (Å) | interaction energy (kJ/mol) |
| --- | --- |
| 2.81 | -12 |
| 3.01 | -24 |
| 3.21 | -27 |
| 3.41 | -26 |
| 3.61 | -22 |
| 3.91 | -17 |
| 4.21 | -13 |
| 4.71 | -8 |
| 5.21 | -5 |
| 6.21 | -3 |
| 7.21 | -2 |
| 9.21 | -1 |